**Calculated conformers (gas phase, atoms numbered as in the SMILES, hydrogens last, ±0.004 eV)**

COCC(=O)OCCC(C)=O:

| conformer | shape | ΔE (eV) |
| --- | --- | --- |
| 1 | C1-O2-C3-C4 74°; O2-C3-C4-O5 0°; C3-C4-O6-C7 -180°; C4-O6-C7-C8 80°; O6-C7-C8-C9 69° | 0.000 |
| 2 | C1-O2-C3-C4 -75°; O2-C3-C4-O5 4°; C3-C4-O6-C7 -176°; C4-O6-C7-C8 173°; O6-C7-C8-C9 -69° | 0.000 |
| 3 | C1-O2-C3-C4 -76°; O2-C3-C4-O5 166°; C3-C4-O6-C7 179°; C4-O6-C7-C8 -94°; O6-C7-C8-C9 61° | 0.006 |
| 4 | C1-O2-C3-C4 -73°; O2-C3-C4-O5 -4°; C3-C4-O6-C7 175°; C4-O6-C7-C8 -174°; O6-C7-C8-C9 70° | 0.011 |
| 5 | C1-O2-C3-C4 75°; O2-C3-C4-O5 -170°; C3-C4-O6-C7 179°; C4-O6-C7-C8 -80°; O6-C7-C8-C9 -174° | 0.023 |

CS(=O)(=O)[C@@H]1CCC=C1C(=O)O:

| conformer | shape | ΔE (eV) |
| --- | --- | --- |
| 1 | C1-S2-C5-C6 175°; C8-C9-C10-O11 176°; C9-C10-O12-H22 179° | 0.000 |
| 2 | C1-S2-C5-C6 170°; C8-C9-C10-O11 -10°; C9-C10-O12-H22 -178° | 0.073 |
| 3 | C1-S2-C5-C6 -82°; C8-C9-C10-O11 159°; C9-C10-O12-H22 178° | 0.103 |
| 4 | C1-S2-C5-C6 59°; C8-C9-C10-O11 19°; C9-C10-O12-H22 15°; hydrogen bond O12-H···O4 1.75 Å | 0.119 |
| 5 | C1-S2-C5-C6 -79°; C8-C9-C10-O11 -15°; C9-C10-O12-H22 179° | 0.123 |

Cc1ccc(COCOCS)cc1:

| conformer | shape | ΔE (eV) |
| --- | --- | --- |
| 1 | C4-C5-C6-O7 -60°; C5-C6-O7-C8 -66°; C6-O7-C8-O9 -66°; O7-C8-O9-C10 -64°; C8-O9-C10-S11 -72° | 0.000 |
| 2 | C4-C5-C6-O7 126°; C5-C6-O7-C8 -89°; C6-O7-C8-O9 64°; O7-C8-O9-C10 69°; C8-O9-C10-S11 -169° | 0.044 |
| 3 | C4-C5-C6-O7 62°; C5-C6-O7-C8 64°; C6-O7-C8-O9 63°; O7-C8-O9-C10 65°; C8-O9-C10-S11 -179° | 0.084 |
| 4 | C4-C5-C6-O7 76°; C5-C6-O7-C8 178°; C6-O7-C8-O9 -68°; O7-C8-O9-C10 -66°; C8-O9-C10-S11 175° | 0.123 |

CN(C)C(=O)Cc1ccc(N)cc1:

| conformer | shape | ΔE (eV) |
| --- | --- | --- |
| 1 | C1-N2-C4-O5 5°; N2-C4-C6-C7 76°; C4-C6-C7-C8 44°; C9-C10-N11-H24 26° | 0.000 |
| 2 | C1-N2-C4-O5 7°; N2-C4-C6-C7 76°; C4-C6-C7-C8 46°; C9-C10-N11-H24 -27° | 0.005 |
| 3 | C1-N2-C4-O5 170°; N2-C4-C6-C7 76°; C4-C6-C7-C8 -136°; C9-C10-N11-H24 156° | 0.005 |
| 4 | C1-N2-C4-O5 180°; N2-C4-C6-C7 -78°; C4-C6-C7-C8 137°; C9-C10-N11-H24 28° | 0.006 |
| 5 | C1-N2-C4-O5 -4°; N2-C4-C6-C7 79°; C4-C6-C7-C8 42°; C9-C10-N11-H24 -156° | 0.011 |

C#CCNC(=O)OCC(C)C:

| conformer | shape | ΔE (eV) |
| --- | --- | --- |
| 1 | C2-C3-N4-C5 98°; C3-N4-C5-O6 14°; N4-C5-O7-C8 -175°; C5-O7-C8-C9 83°; O7-C8-C9-C10 59° | 0.000 |
| 2 | C2-C3-N4-C5 173°; C3-N4-C5-O6 -5°; N4-C5-O7-C8 -179°; C5-O7-C8-C9 83°; O7-C8-C9-C10 -179° | 0.011 |
| 3 | C2-C3-N4-C5 -103°; C3-N4-C5-O6 -13°; N4-C5-O7-C8 177°; C5-O7-C8-C9 -179°; O7-C8-C9-C10 62° | 0.012 |
| 4 | C2-C3-N4-C5 173°; C3-N4-C5-O6 -8°; N4-C5-O7-C8 178°; C5-O7-C8-C9 179°; O7-C8-C9-C10 62° | 0.020 |
| 5 | C2-C3-N4-C5 91°; C3-N4-C5-O6 15°; N4-C5-O7-C8 -177°; C5-O7-C8-C9 179°; O7-C8-C9-C10 -63° | 0.025 |

C=CCNc1cccc(CO)c1:

| conformer | shape | ΔE (eV) |
| --- | --- | --- |
| 1 | C1-C2-C3-N4 120°; C2-C3-N4-C5 -178°; C3-N4-C5-C6 -17°; C8-C9-C10-O11 -48°; C9-C10-O11-H24 -53° | 0.000 |
| 2 | C1-C2-C3-N4 -3°; C2-C3-N4-C5 -88°; C3-N4-C5-C6 -162°; C8-C9-C10-O11 -80°; C9-C10-O11-H24 -49° | 0.005 |
| 3 | C1-C2-C3-N4 134°; C2-C3-N4-C5 -86°; C3-N4-C5-C6 20°; C8-C9-C10-O11 143°; C9-C10-O11-H24 -56° | 0.018 |
| 4 | C1-C2-C3-N4 1°; C2-C3-N4-C5 69°; C3-N4-C5-C6 17°; C8-C9-C10-O11 -157°; C9-C10-O11-H24 -173° | 0.037 |
| 5 | C1-C2-C3-N4 119°; C2-C3-N4-C5 -178°; C3-N4-C5-C6 163°; C8-C9-C10-O11 -179°; C9-C10-O11-H24 -179° | 0.039 |